**Acidities (computed, isolated molecules, 298.15 K, ±0.02 eV)**

**CC(C)(C)C=CS**

ion formed: atom | deprotonation enthalpy (eV)
CC(C)(C)C=C[S-]: S | 14.906

**COP(=O)(OC)OCC(=O)CCO**

COP(=O)(OC)O[CH-]C(=O)CCO: C | 15.021
COP(=O)(OC)OCC(=O)[CH-]CO: C | 15.119
COP(=O)(OC)OCC(=O)CC[O-]: O | 15.622